Reaction enthalpies from bond strengths (computed, gas phase, 298.15 K, bond dissociation enthalpies in kcal/mol, ±0.5 kcal/mol):

NCc1ccc(NO)o1 + Cl -> NCc1ccc(Cl)o1 + NO
Broken: C-N in NCc1ccc(NO)o1 91.0, Cl-H in Cl 103.0
Formed: C-Cl in NCc1ccc(Cl)o1 101.1, N-H in NO 84.8
ΔH = 194.0 - 185.9 = 8.1 kcal/mol

NCc1cccc(C(F)F)c1C=O + C -> CC(F)F + NCc1ccccc1C=O
Broken: C-C in NCc1cccc(C(F)F)c1C=O 102.5, C-H in C 104.7
Formed: C-C in CC(F)F 97.1, C-H in NCc1ccccc1C=O 113.0
ΔH = 207.2 - 210.1 = -2.9 kcal/mol